# Conformers (calculated, isolated molecules, atoms numbered as in the SMILES, hydrogens last, from a machine-learned potential, ±0.4 kJ/mol)

## O=C(Cc1nnns1)c1cnc(C(=O)O)nn1

conformer  shape                                                                                                                              ΔE (kJ/mol)
1          O1-C2-C3-C4 -120°; C2-C3-C4-N5 20°; O1-C2-C9-C10 14°; N11-C12-C13-O14 -1°; C12-C13-O15-H21 0°; hydrogen bond O15-H···N16 2.00 Å    0.0
2          O1-C2-C3-C4 -121°; C2-C3-C4-N5 24°; O1-C2-C9-C10 14°; N11-C12-C13-O14 -179°; C12-C13-O15-H21 0°; hydrogen bond O15-H···N11 2.02 Å  4.4
3          O1-C2-C3-C4 121°; C2-C3-C4-N5 -26°; O1-C2-C9-C10 -13°; N11-C12-C13-O14 3°; C12-C13-O15-H21 180°                                    7.3
4          O1-C2-C3-C4 119°; C2-C3-C4-N5 -25°; O1-C2-C9-C10 -12°; N11-C12-C13-O14 177°; C12-C13-O15-H21 -180°                                 8.5

## N#CCSC[N+](=O)[O-]

conformer  shape                                                  ΔE (kJ/mol)
1          C2-C3-S4-C5 -55°; C3-S4-C5-N6 -76°; S4-C5-N6-O7 67°    0.0
2          C2-C3-S4-C5 -173°; C3-S4-C5-N6 -75°; S4-C5-N6-O7 76°   10.0
3          C2-C3-S4-C5 92°; C3-S4-C5-N6 -69°; S4-C5-N6-O7 87°     14.6
4          C2-C3-S4-C5 -59°; C3-S4-C5-N6 -146°; S4-C5-N6-O7 -40°  20.8
5          C2-C3-S4-C5 179°; C3-S4-C5-N6 -180°; S4-C5-N6-O7 90°   34.1

## C#CNN([C@@H](O)OC)[C@H]1Cc2sncc2S1

conformer  shape                                                                                        ΔE (kJ/mol)
1          C2-N3-N4-C5 -132°; N3-N4-C5-O6 165°; N4-C5-O6-H20 -64°; N4-C5-O7-C8 172°; N3-N4-C9-C10 -72°  0.0
2          C2-N3-N4-C5 88°; N3-N4-C5-O6 53°; N4-C5-O6-H20 58°; N4-C5-O7-C8 174°; N3-N4-C9-C10 158°      2.8
3          C2-N3-N4-C5 -78°; N3-N4-C5-O6 180°; N4-C5-O6-H20 83°; N4-C5-O7-C8 162°; N3-N4-C9-C10 -60°    4.0
4          C2-N3-N4-C5 46°; N3-N4-C5-O6 60°; N4-C5-O6-H20 63°; N4-C5-O7-C8 165°; N3-N4-C9-C10 -57°      9.9
5          C2-N3-N4-C5 -97°; N3-N4-C5-O6 -49°; N4-C5-O6-H20 148°; N4-C5-O7-C8 66°; N3-N4-C9-C10 78°     13.0

## C#CN1CC[C@@H]2C[C@@H](C(=O)N[C@@H]3CCN[C@H]3C)C[C@@H](O)[C@@H]21

conformer  shape                                                                                                                                                                ΔE (kJ/mol)
1          C7-C8-C9-O10 77°; C8-C9-N11-C12 174°; C9-N11-C12-C13 -91°; C18-C19-O20-H45 -3°; hydrogen bond O20-H···O10 1.85 Å                                                     0.0
2          C7-C8-C9-O10 86°; C8-C9-N11-C12 175°; C9-N11-C12-C13 -105°; C18-C19-O20-H45 -9°; hydrogen bond O20-H···O10 1.88 Å                                                    4.8
3          C7-C8-C9-O10 47°; C8-C9-N11-C12 -175°; C9-N11-C12-C13 -145°; C18-C19-O20-H45 178°; C5 on C6 axial; C9 on C8 equatorial; O20 on C19 equatorial; N3 on C21 equatorial  5.5
4          C7-C8-C9-O10 40°; C8-C9-N11-C12 -171°; C9-N11-C12-C13 -171°; C18-C19-O20-H45 178°; C5 on C6 axial; C9 on C8 equatorial; O20 on C19 equatorial; N3 on C21 equatorial  7.6
5          C7-C8-C9-O10 38°; C8-C9-N11-C12 -170°; C9-N11-C12-C13 -172°; C18-C19-O20-H45 175°; C5 on C6 axial; C9 on C8 equatorial; O20 on C19 equatorial; N3 on C21 equatorial  9.9